Reaction enthalpies from bond strengths, calculated (gas phase, 298.15 K, bond dissociation enthalpies in kJ/mol, ±1.8 kJ/mol)

N#CC(Br)CF + methane, C → bromomethane, CBr + N#CCCF; broken Br-C in N#CC(Br)CF 244, C-H in methane, C 438; formed Br-C in bromomethane, CBr 294, C-H in N#CCCF 396; ΔH 682 - 690 = -8 kJ/mol